# Conformers, computed (gas phase, atoms numbered as in the SMILES, hydrogens last, machine-learned potential, ±0.4 kJ/mol)

## O=C(O)c1nonc1N[C@H]1CS[C@H]2CCCC[C@@H]12

conformer	shape	energy above the lowest (kJ/mol)
1	O1-C2-O3-H19 0°; O1-C2-C4-N5 -175°; N7-C8-N9-C10 14°; C8-N9-C10-C11 74°; S12 on C13 axial; C10 on C18 equatorial; hydrogen bond N9-H···O1 2.22 Å	0.00
2	O1-C2-O3-H19 0°; O1-C2-C4-N5 -6°; N7-C8-N9-C10 -14°; C8-N9-C10-C11 169°; S12 on C13 axial; C10 on C18 equatorial	9.32
3	O1-C2-O3-H19 0°; O1-C2-C4-N5 175°; N7-C8-N9-C10 -8°; C8-N9-C10-C11 149°; hydrogen bond N9-H···O1 2.22 Å	12.69
4	O1-C2-O3-H19 0°; O1-C2-C4-N5 177°; N7-C8-N9-C10 -5°; C8-N9-C10-C11 149°; hydrogen bond N9-H···O1 2.22 Å	12.69
5	O1-C2-O3-H19 0°; O1-C2-C4-N5 -177°; N7-C8-N9-C10 17°; C8-N9-C10-C11 85°; hydrogen bond N9-H···O1 2.23 Å	15.18

## O=C(O)c1nonc1N[C@H]1CS[C@@H]2CCCC[C@@H]21

conformer	shape	energy above the lowest (kJ/mol)
1	O1-C2-O3-H19 179°; O1-C2-C4-N5 -178°; N7-C8-N9-C10 13°; C8-N9-C10-C11 67°; S12 on C13 axial; C10 on C18 equatorial; hydrogen bond O3-H···N5 2.24 Å; hydrogen bond N9-H···O1 2.25 Å	0.00
2	O1-C2-O3-H19 -1°; O1-C2-C4-N5 -7°; N7-C8-N9-C10 -15°; C8-N9-C10-C11 173°; S12 on C13 axial; C10 on C18 equatorial	6.34
3	O1-C2-O3-H19 0°; O1-C2-C4-N5 178°; N7-C8-N9-C10 -9°; C8-N9-C10-C11 -65°; S12 on C13 axial; C10 on C18 equatorial; hydrogen bond N9-H···O1 2.17 Å	12.37
4	O1-C2-O3-H19 0°; O1-C2-C4-N5 -176°; N7-C8-N9-C10 18°; C8-N9-C10-C11 72°; hydrogen bond N9-H···O1 2.23 Å	15.77
5	O1-C2-O3-H19 -180°; O1-C2-C4-N5 177°; N7-C8-N9-C10 -11°; C8-N9-C10-C11 138°; hydrogen bond O3-H···N5 2.24 Å; hydrogen bond N9-H···O1 2.24 Å	17.57

## O=C(O)c1nsc(OC[C@H](O)[C@H]2CNN[C@H]3CCCN[C@H]3C2)n1

conformer	shape	energy above the lowest (kJ/mol)
1	O1-C2-O3-H24 0°; O1-C2-C4-N5 -4°; S6-C7-O8-C9 172°; C7-O8-C9-C10 69°; O8-C9-C10-O11 -101°; N15 on C16 equatorial; C22 on C21 axial; hydrogen bond O11-H···N23 1.97 Å	0.00
2	O1-C2-O3-H24 179°; O1-C2-C4-N5 -177°; S6-C7-O8-C9 175°; C7-O8-C9-C10 -100°; O8-C9-C10-O11 -170°; N15 on C16 equatorial; C22 on C21 axial; hydrogen bond O3-H···N5 2.08 Å	1.29
3	O1-C2-O3-H24 0°; O1-C2-C4-N5 -178°; S6-C7-O8-C9 -179°; C7-O8-C9-C10 -177°; O8-C9-C10-O11 -56°; N15 on C16 equatorial; C22 on C21 axial	2.98
4	O1-C2-O3-H24 0°; O1-C2-C4-N5 2°; S6-C7-O8-C9 179°; C7-O8-C9-C10 -176°; O8-C9-C10-O11 179°; N15 on C16 equatorial; C22 on C21 axial	12.41
5	O1-C2-O3-H24 179°; O1-C2-C4-N5 -3°; S6-C7-O8-C9 -16°; C7-O8-C9-C10 -97°; O8-C9-C10-O11 -173°; N15 on C16 equatorial; C22 on C21 axial; hydrogen bond O3-H···N23 2.03 Å	17.84